# Proton affinities, calculated (isolated molecules, 298.15 K, ±2 kJ/mol)

## CN(C)CNc1cccc(N)c1

ion formed: atom; proton affinity (kJ/mol)
C[NH+](C)CNc1cccc(N)c1: N; 979
CN(C)C[NH2+]c1cccc(N)c1: N; 945
CN(C)CNc1cccc([NH3+])c1: N; 914

## CN(C)CNc1cccc(O)c1

C[NH+](C)CNc1cccc(O)c1: N; 970
CN(C)C[NH2+]c1cccc(O)c1: N; 931
CN(C)CNc1cccc([OH2+])c1: O; 781